Computed conformers of O=C/N=C\C=C\B(O)O (isolated molecules, atoms numbered as in the SMILES, hydrogens last, machine-learned potential, ±0.4 kJ/mol)

conformer: shape | energy above the lowest (kJ/mol)
- 1: O1-C2-N3-C4 -65°; N3-C4-C5-C6 -179°; C5-C6-B7-O8 15°; C6-B7-O8-H14 4°; C6-B7-O9-H15 180° | 0.0
- 2: O1-C2-N3-C4 -72°; N3-C4-C5-C6 -178°; C5-C6-B7-O8 -2°; C6-B7-O8-H14 179°; C6-B7-O9-H15 -1° | 0.6
- 3: O1-C2-N3-C4 -72°; N3-C4-C5-C6 -179°; C5-C6-B7-O8 -2°; C6-B7-O8-H14 180°; C6-B7-O9-H15 180° | 8.3